## Enthalpies of homolysis, computed (gas phase, 298.15 K, ±2 kJ/mol)

### NCNc1ccnnn1

bond,radicals formed,enthalpy of homolysis (kJ/mol)
C-H,NCNc1[c]cnnn1 + hydrogen atom ([H]),462
C-H,NCNc1c[c]nnn1 + hydrogen atom ([H]),454
C-N,[NH]CN + [c]1ccnnn1,441
N-H,[NH]CNc1ccnnn1 + hydrogen atom ([H]),426
N-H,NC[N]c1ccnnn1 + hydrogen atom ([H]),416
C-H,N[CH]Nc1ccnnn1 + hydrogen atom ([H]),383
C-N,amino radical ([NH2]) + [CH2]Nc1ccnnn1,340
C-N,[CH2]N + [NH]c1ccnnn1,336

### NCNc1nc(F)no1

bond,radicals formed,enthalpy of homolysis (kJ/mol)
C-F,NCNc1n[c]no1 + fluorine atom ([F]),545
C-N,[NH]CN + Fc1n[c]on1,495
N-H,[NH]CNc1nc(F)no1 + hydrogen atom ([H]),430
N-H,NC[N]c1nc(F)no1 + hydrogen atom ([H]),409
C-H,N[CH]Nc1nc(F)no1 + hydrogen atom ([H]),395
C-N,amino radical ([NH2]) + [CH2]Nc1nc(F)no1,353
C-N,[CH2]N + [NH]c1nc(F)no1,330

### NCOCc1ccoc1

bond,radicals formed,enthalpy of homolysis (kJ/mol)
C-H,NCOCc1[c]coc1 + hydrogen atom ([H]),503
C-H,NCOCc1[c]occ1 + hydrogen atom ([H]),502
C-H,NCOCc1c[c]oc1 + hydrogen atom ([H]),501
C-C,[CH2]OCN + [c]1ccoc1,442
N-H,[NH]COCc1ccoc1 + hydrogen atom ([H]),428
C-H,N[CH]OCc1ccoc1 + hydrogen atom ([H]),397
C-N,amino radical ([NH2]) + [CH2]OCc1ccoc1,369
C-H,NCO[CH]c1ccoc1 + hydrogen atom ([H]),357
C-O,[CH2]N + [O]Cc1ccoc1,354
C-O,NC[O] + [CH2]c1ccoc1,307